# Proton affinities (computed, gas phase, 298.15 K, ±0.5 kcal/mol)

## CCNC(=O)Cc1ccccc1

ion formed: atom | proton affinity (kcal/mol)
- CCNC(=[OH+])Cc1ccccc1: O | 219.7

## Cc1cncc(C=O)c1

- Cc1c[nH+]cc(C=O)c1: N | 219.1
- Cc1cncc(C=[OH+])c1: O | 196.2